Geometry (calculated, gas phase, Å, at the energy minimum):

29
C16H12O
C -0.261 1.567 -1.802
H 0.144 -2.368 0.194
C 0.543 -2.598 4.025
C -0.542 3.088 -3.662
C 0.141 0.037 1.387
H -0.467 -0.121 -4.739
H 0.621 -4.726 3.738
C 0.524 -3.762 3.261
C -0.387 2.868 -2.301
C -0.446 0.719 -4.059
C 0.121 1.320 1.850
C -0.291 0.494 -2.697
H -0.693 2.186 -5.607
C -0.573 2.014 -4.547
H -0.638 4.098 -4.033
C -0.036 2.161 0.711
C 0.272 -1.262 2.027
H 0.656 -2.657 5.098
O 0.006 0.041 0.031
C 0.380 -3.674 1.882
H 0.435 -0.460 4.018
H -0.365 3.709 -1.621
C -0.102 1.338 -0.375
H 0.365 -4.572 1.280
H 0.206 1.629 2.877
H -0.093 3.235 0.701
C 0.255 -2.435 1.266
H -0.193 -0.513 -2.319
C 0.418 -1.358 3.415

Structure: c1ccc(-c2ccc(-c3ccccc3)o2)cc1

26
C14H10O2
H -5.268 -1.498 -1.267
C -3.382 -0.516 -1.576
H -0.149 -1.622 2.589
C 3.991 2.415 -1.180
C -4.279 -1.312 -0.872
H 1.892 1.928 -1.854
C -3.894 -1.868 0.344
C 0.252 -0.984 1.822
C -2.625 -1.631 0.852
H 2.341 -0.494 2.512
H 5.603 2.188 0.350
C 1.552 -0.400 1.788
C 2.632 1.122 0.024
H -2.336 -2.066 1.799
H 4.400 3.046 -1.948
C 2.685 1.835 -1.135
O 3.810 1.219 0.698
H -4.584 -2.488 0.899
C 1.609 0.319 0.633
H -1.416 0.344 -1.620
C 4.624 2.011 -0.053
C -2.111 -0.275 -1.072
C -0.391 -0.582 0.688
O 0.435 0.220 -0.047
H -3.672 -0.081 -2.522
C -1.719 -0.830 0.149

Structure: c1ccc(-c2ccc(-c3ccco3)o2)cc1

26
C13H12O
H -0.141 0.171 1.941
C -0.171 0.531 -0.727
C 1.178 -3.459 -0.149
C -2.267 3.203 0.856
C -2.150 2.890 2.208
H -0.319 1.496 -2.672
C 0.026 0.677 -2.066
C 1.007 -1.211 -1.387
H 1.252 -4.508 -0.391
C -0.738 1.019 1.639
C -1.384 1.795 2.593
C 1.709 -2.475 -1.161
H 3.378 -3.236 0.093
H 2.389 -1.909 0.866
H -2.865 4.049 0.547
H 1.134 -0.673 -3.489
H -1.287 1.544 3.640
H 0.290 -3.166 0.389
C 0.790 -0.453 -2.494
C -1.625 2.431 -0.100
C -0.850 1.330 0.281
C 2.440 -2.704 0.138
O 0.429 -0.625 -0.303
H 2.157 -2.884 -2.054
H -1.731 2.675 -1.148
H -2.652 3.491 2.951

Structure: c1ccc(-c2ccc(C3CC3)o2)cc1

32
C17H14O
O 0.022 0.441 -0.954
C 0.323 5.208 -2.535
C -0.142 -1.948 -0.587
H 0.472 6.199 -0.635
C -1.434 -3.339 1.064
C 0.139 2.804 -2.442
C 0.957 -3.542 1.022
H -0.374 -5.539 3.415
H -1.035 -2.011 -1.213
C -0.208 -2.974 0.511
C 0.044 -0.061 1.218
C 0.145 1.358 1.074
C 0.315 4.079 -0.406
C -0.328 -4.822 2.607
H 0.373 6.121 -3.110
H 0.713 -2.146 -1.237
H 0.046 1.853 -2.944
H -2.454 -4.536 2.522
H 0.220 2.086 1.862
C 0.900 -4.462 2.063
C -1.496 -4.259 2.105
H -2.344 -2.899 0.676
H 0.359 4.122 0.673
C 0.127 1.616 -0.263
C 0.204 3.981 -3.178
H 0.026 -0.633 2.129
C 0.194 2.841 -1.046
H 0.161 3.938 -4.257
H 1.914 -3.261 0.601
C -0.028 -0.568 -0.039
H 1.811 -4.898 2.447
C 0.379 5.250 -1.145

Structure: c1ccc(Cc2ccc(-c3ccccc3)o2)cc1

27
C13H12O2
H -0.349 -1.175 -1.037
O -0.143 -0.070 2.030
H -0.720 -3.088 0.917
C 0.156 1.523 0.224
H 0.659 -2.922 5.199
C -0.510 -2.041 1.043
O -0.920 -3.182 3.800
H 1.174 -3.304 3.469
C 1.338 1.373 -1.994
C 1.341 1.418 -3.383
C -1.003 1.957 -3.367
C -0.462 -1.846 3.625
C -1.002 1.909 -1.977
H -1.916 2.097 -1.430
H 2.256 1.228 -3.926
C 0.169 1.710 -4.074
H -0.611 2.183 0.636
C 0.436 -2.886 4.140
H 0.171 1.748 -5.154
H 2.250 1.142 -1.458
C -0.320 -1.043 0.030
C 0.167 1.618 -1.277
H 1.113 1.860 0.629
C -0.103 0.128 0.678
C -0.390 -1.397 2.228
H -1.917 2.185 -3.897
H -0.867 -1.124 4.326

Structure: c1ccc(Cc2ccc([C@@H]3CO3)o2)cc1

20
C10H8O2
C -0.525 1.644 -0.125
C -1.213 -1.726 -1.067
C 0.417 -3.226 -0.111
C 0.258 3.455 0.882
H 0.397 4.280 1.557
C -0.773 2.458 0.926
H 1.892 -2.310 1.150
C 1.036 3.154 -0.183
C -0.702 -3.007 -0.909
H 0.814 -4.223 0.010
C 0.521 -0.861 0.381
O 0.566 2.042 -0.821
C -0.596 -0.666 -0.417
H 1.912 3.602 -0.613
H -1.578 2.356 1.631
H -1.180 -3.835 -1.412
O -1.183 0.576 -0.604
H 0.993 -0.026 0.880
C 1.022 -2.152 0.528
H -2.080 -1.533 -1.682

Structure: c1ccc(Oc2ccco2)cc1